Geometry and vibrations, computed (gas phase, Å, at the energy minimum)

CO[N@@]1C[C@H]1C#N, C4H6N2O

Frequencies (harmonic, cm-1): 95, 160, 186, 216, 304, 377, 472, 555, 645, 742, 774, 861, 990, 1029, 1098, 1118, 1140, 1157, 1189, 1228, 1245, 1384, 1465, 1487, 1491, 1516, 2296, 3032, 3109, 3152, 3160, 3201, 3257
Zero-point energy: 63.1 kcal/mol
Entropy at 298.15 K (vibrations below 60 cm^-1 counted as 60): 345.9 J/(mol K)
Rotational constants (GHz): 3.715, 2.701, 1.788

13
C4H6N2O
H -0.9946 -0.9593 2.1692
C -0.3785 0.4317 -1.1720
H 0.6549 -1.6451 2.1523
H 1.1560 1.7716 -0.3590
C 0.0919 1.6802 -0.5178
H -0.4669 2.5908 -0.6658
C -0.1262 -1.1876 1.5532
O 0.4420 0.0058 1.0367
C 0.5814 -0.5584 -1.5784
N -0.5721 0.6760 0.2977
H -1.2999 0.4343 -1.7335
N 1.3218 -1.3759 -1.9277
H -0.4098 -1.8641 0.7452

CCN1CC[C@@H](C(C)=O)CC1=O, C9H15NO2

Frequencies (harmonic, cm-1): 36, 48, 76, 97, 141, 194, 206, 224, 272, 340, 357, 376, 402, 443, 460, 512, 574, 601, 638, 703, 720, 780, 792, 886, 910, 938, 968, 986, 1009, 1026, 1078, 1102, 1111, 1126, 1170, 1188, 1208, 1229, 1256, 1277, 1322, 1326, 1362, 1365, 1385, 1393, 1395, 1406, 1416, 1467, 1477, 1484, 1487, 1496, 1500, 1504, 1513, 1547, 1712, 1763, 3022, 3035, 3040, 3042, 3053, 3060, 3060, 3075, 3110, 3113, 3120, 3127, 3133, 3139, 3164
Zero-point energy: 147.3 kcal/mol
Entropy at 298.15 K (vibrations below 60 cm^-1 counted as 60): 457.1 J/(mol K)
Rotational constants (GHz): 1.267, 0.767, 0.736

27
C9H15NO2
H -0.7690 2.2759 -1.5608
H -1.5036 1.3263 1.7211
H -0.4990 1.9066 3.0664
O 1.4473 0.8032 1.9309
H 2.2129 -1.5235 1.0400
H 1.0707 -2.6148 0.2539
H -1.4158 0.3789 3.1964
C 0.3476 0.2938 1.9641
H -0.8614 0.2875 -3.0183
C -1.1784 -0.4936 -0.6258
C 1.2522 -1.5756 0.5322
H 0.9994 2.1960 -1.5074
C -1.1837 -1.2720 0.6740
H 0.9031 0.1850 -3.0402
H 0.1772 2.5696 -3.0234
H 0.0838 -1.7576 2.3367
C 0.1199 1.9755 -2.1121
O -2.2180 -0.0353 -1.0829
C -0.8400 1.0248 2.5337
H 1.8764 -1.2257 -1.4960
N 0.0160 -0.3393 -1.2534
H 1.8699 0.2110 -0.4783
C 0.0408 0.4945 -2.4490
C 1.3234 -0.7043 -0.7123
C 0.1239 -1.1233 1.4447
H -1.3413 -2.3251 0.4337
H -2.0544 -0.9384 1.2322